**Isomers, computed (gas phase, 298.15 K)**

C4H9ClO2S (±1.5 kJ/mol):

isomer,ΔH relative to the lowest isomer listed (kJ/mol)
C[C@@H](Cl)CS(C)(=O)=O,0.0
CS[C@@H](O)[C@H](O)CCl,4.5
C[C@@H](CCl)S(C)(=O)=O,5.4
CO[C@@](O)(Cl)CSC,5.7
CSCOCOCCl,76.0
CO[C@@H](Cl)C[S@](C)=O,96.1

C20H34N2OS (±1.4 kJ/mol):

isomer,ΔH relative to the lowest isomer listed (kJ/mol)
O=C(N[C@@H]1CCCCCCS1)[C@@]12CCN[C@@H]1C[C@H]1CCCCC[C@@H]12,0.0
O=C(N[C@@H]1CCCCCCS1)[C@@]12CCN[C@@H]1C[C@H]1CCCCC[C@H]12,3.0
O=C(N[C@@H]1CCCCCCS1)[C@@]12CCN[C@H]1C[C@H]1CCCCC[C@H]12,39.8
O=C(N[C@@H]1CCCCCCS1)[C@]12CCN[C@@H]1C[C@@H]1CCCCC[C@@H]12,52.2

C8H12O (±0.8 kJ/mol):

isomer,ΔH relative to the lowest isomer listed (kJ/mol)
C=C/C=C/COCC=C,0.0
C=C/C=C\COCC=C,4.7

C10H13NO4S2 (±3 kJ/mol):

isomer,ΔH relative to the lowest isomer listed (kJ/mol)
COC(=O)c1cccc(S(=O)(=O)NCSC)c1,0.0
C#COC(=O)N1CSCC[C@@H]1O[C@]1(O)C[C@H]1S,279.5